Calculated forces (±0.009 eV/Å), one bond to hydrogen stretched or pressed. Atoms in the order of the SMILES, hydrogens last

molecule,bond,relaxed length (Å),length (Å),"force on H, away from its neighbour (eV/Å)",energy above the relaxed shape (eV)
FC(F)(F)c1ccc(C[SiH2]c2cccs2)cc1,C16–H27,1.081,0.951,6.692,0.384
CC(=O)OCc1cccc(-c2ccc(Cl)cc2)c1,C17–H30,1.081,0.952,6.687,0.382
N#Cc1ccc([SiH2]CF)cc1,C4–H12,1.080,1.297,-4.219,0.556
CP(C)[C@H](NC(C)(C)C)C(=O)O,O12–H30,0.981,1.275,-4.063,0.895